Computed bonds broken and formed (gas phase, 298.15 K, bond dissociation enthalpies in kJ/mol, machine-learned potential, ±2 kJ/mol):

CC(C)NCn1cc(N)nn1 + CCl → Cc1cn(CNC(C)C)nn1 + NCl: ΔH 87.1 kJ/mol
  broken: C-N in CC(C)NCn1cc(N)nn1 459.2, C-Cl in CCl 349.7
  formed: C-C in Cc1cn(CNC(C)C)nn1 465.4, N-Cl in NCl 256.4